Bonds broken and formed, computed (gas phase, 298.15 K, bond dissociation enthalpies in kcal/mol, ±0.6 kcal/mol)

CC(CP(C)C)OC(=O)CC(F)(F)F + hydrogen chloride (Cl) -> CC(CP(C)C)OC(=O)C(Cl)C(F)(F)F + hydrogen ([H][H]): ΔH 23.0 kcal/mol
  broken: C-H in CC(CP(C)C)OC(=O)CC(F)(F)F 100.0, Cl-H in hydrogen chloride (Cl) 103.0
  formed: C-Cl in CC(CP(C)C)OC(=O)C(Cl)C(F)(F)F 75.9, H-H in hydrogen ([H][H]) 104.1

CC(CS)OC(=O)Cc1ccccc1 + hydrogen sulfide (S) -> CC(S)CS + carboxymethylbenzene (O=C(O)Cc1ccccc1): ΔH -0.3 kcal/mol
  broken: C-O in CC(CS)OC(=O)Cc1ccccc1 91.1, S-H in hydrogen sulfide (S) 90.9
  formed: C-S in CC(S)CS 73.2, O-H in carboxymethylbenzene (O=C(O)Cc1ccccc1) 109.1